# Isomers, computed (isolated molecules, 298.15 K)

## C9H16N4 (±2 kJ/mol)

isomer: ΔH relative to the lowest isomer listed (kJ/mol)
CC(C)(C)c1cc(N)nc(CN)n1: 0
CC(C)c1cc(N)nc(N(C)C)n1: 6
CC(C)(C)Cc1ncc(CN)nn1: 161
C[C@@H](C1CCCCC1)n1cnnn1: 162
C1CCC(CCCc2nn[nH]n2)C1: 174
CN(C)CC(C)(C)c1cncnn1: 233

## C14H10N4O (±3 kJ/mol)

O=C(Nc1ccncn1)c1cccc2cnccc12: 0
O=C(Nc1cncnc1)c1cccc2cccnc12: 6
O=C(Nc1ccccn1)c1ccnc2cnccc12: 17
O=C(Nc1cccc2ncccc12)c1cncnc1: 36
O=C(Nc1ccccc1)c1ccc2nnncc2c1: 180
C(#Cc1cccc2nc[nH]c12)COc1cnccn1: 229

## C12H15NO (±1 kJ/mol)

N[C@@H]1CCC(=O)[C@@H](c2ccccc2)C1: 0
N[C@@H]1CCC(=O)[C@H](c2ccccc2)C1: 1